Calculated proton affinities (isolated molecules, 298.15 K, machine-learned potential, ±2 kJ/mol)

**NC(=O)C1CCCCO1**

ion formed	atom	proton affinity (kJ/mol)
NC(=[OH+])C1CCCCO1	O	896.2

**CCCC=CS(C)(=O)=O**

ion formed	atom	proton affinity (kJ/mol)
CCCC=CS(C)(=O)=[OH+]	O	832.5